Computed tautomeric equilibria (gas phase, 298.15 K, ±0.4 to 0.9 kcal/mol):

tautomer A                             tautomer B                                 ΔH (A to B) (kcal/mol)  ΔG (A to B) (kcal/mol)
Nc1cc(S)nc(C(F)F)n1                    N=C1CC(S)=NC(C(F)F)=N1                     26.4                    26.4
Nc1cc(S)nc(C(F)F)n1                    N=c1cc(S)nc(C(F)F)[nH]1                    13.7                    13.6
Nc1cc(S)nc(C(F)F)n1                    NC1=NC(C(F)F)=NC(=S)C1                     20.4                    20.2
Nc1cc([N+](=O)[O-])c2oc(O)nc2c1        Nc1cc([N+](=O)[O-])c2oc(=O)[nH]c2c1        -10.5                   -10.7
Nc1cc[nH]c1NC(=O)Nc1c(C=NO)cnc2sccc12  NC1C=CNC1=NC(=O)Nc1c(CN=O)cnc2sccc12       27.6                    27.6
Nc1cc[nH]c1NC(=O)Nc1c(C=NO)cnc2sccc12  Nc1cc[nH]c1N=C(O)N=c1c(CN=O)c[nH]c2sccc12  45.0                    44.6
Nc1cc[nH]c1NC(=O)Nc1c(C=NO)cnc2sccc12  NC1C=CN=C1NC(O)=Nc1c(C=NO)cnc2sccc12       24.3                    23.9
Nc1cc[nH]c1NC(=O)Nc1c(C=NO)cnc2sccc12  NC1C=CNC1=NC(O)=Nc1c(C=NO)cnc2sccc12       23.5                    23.2
Nc1ccc(NO)cn1                          N=c1ccc(NO)c[nH]1                          14.4                    14.4